**Electron affinities of radicals, computed (isolated molecules, 298.15 K, machine-learned potential, ±2 kJ/mol)**

radical,anion,electron affinity (kJ/mol)
[NH]C(=O)c1coc(S)n1,[NH-]C(=O)c1coc(S)n1,302
NC(=O)c1coc([S])n1,NC(=O)c1coc([S-])n1,301